# Heats of reaction, calculated (isolated molecules, 298.15 K, machine-learned potential, ±0.5 kcal/mol)

| reaction | ΔH (kcal/mol) |
| --- | --- |
| C[Si](C)(C)CBr + Cl (hydrogen chloride) → C[Si](C)(C)CCl + Br (hydrogen bromide) | 3.3 |
| C[Si](C)(C)CBr + ClCl (chlorine) → C[Si](C)(C)C(Cl)Br + Cl (hydrogen chloride) | -26.1 |